# Reaction energies (calculated, gas phase, 298.15 K, ±0.6 kcal/mol)

reaction	ΔH (kcal/mol)	Gibbs energy of reaction (kcal/mol)
Oc1cc(Br)ncc1Cl + Cl = Oc1ccnc(Br)c1 + ClCl	29.0	28.4